# Calculated enthalpies of homolysis of C=CCN=CCC(=O)O (isolated molecules, 298.15 K, ±0.5 kcal/mol)

bond	radicals formed	enthalpy of homolysis (kcal/mol)
C-C	[CH]=C + [CH2]N=CCC(=O)O	89.8
C-N	[CH2]C=C + [N]=CCC(=O)O	62.3
C-C	[CH]=NCC=C + [CH2]C(=O)O	86.9
C-C	[CH2]C=NCC=C + O=[C]O	82.1
C-O	C=CCN=CC[C]=O + [OH]	110.6
C-H	[CH]=CCN=CCC(=O)O + [H]	111.6
C-H	C=[C]CN=CCC(=O)O + [H]	109.4
C-H	C=C[CH]N=CCC(=O)O + [H]	78.6
C-H	C=CCN=[C]CC(=O)O + [H]	98.7
C-H	C=CCN=C[CH]C(=O)O + [H]	86.5
O-H	C=CCN=CCC([O])=O + [H]	111.6